# Isomers (computed, gas phase, 298.15 K)

## C5H7N3O2S (±0.5 kcal/mol)

isomer,enthalpy above the lowest of these (kcal/mol)
C=Cn1cnnc1S(C)(=O)=O,0.0
O/N=C/OCCc1nncs1,17.8

## C6H5BrN6O (±0.2 kcal/mol)

isomer,enthalpy above the lowest of these (kcal/mol)
N#C[C@@H](N)O/N=C/c1cc(Br)nnn1,0.0
N#C[C@@H](N)O/N=C\c1cc(Br)nnn1,1.8

## C9H9NO2 (±0.2 kcal/mol)

isomer,enthalpy above the lowest of these (kcal/mol)
CC(=O)c1ccccc1/C=N/O,0.0
CC(=O)c1ccccc1/C=N\O,2.3

## C10H8N2O2 (±0.2 kcal/mol)

isomer,enthalpy above the lowest of these (kcal/mol)
N#C/C=C/C(=O)OCc1ccncc1,0.0
N#C/C=C\C(=O)OCc1ccncc1,1.7

## C7H9NO5 (±0.2 kcal/mol)

isomer,enthalpy above the lowest of these (kcal/mol)
CC(=O)N[C@@H]1C[C@@H](C(=O)O)OC1=O,0.0
CC(=O)N[C@@H]1C[C@H](C(=O)O)OC1=O,0.5

## C12H18F3NO2S (±0.8 kcal/mol)

isomer,enthalpy above the lowest of these (kcal/mol)
O=C(N[C@@H]1CSC[C@H]1C(F)(F)F)[C@H]1CCCOCC1,0.0
CS[C@@H]1C[C@@](O)(F)[C@](C)(F)O[C@@]1(F)C(C)(C)CC#N,2.5

## C10H13NO (±0.2 kcal/mol)

isomer,enthalpy above the lowest of these (kcal/mol)
Cc1ccc(/C=C(\O)CN)cc1,0.0
Cc1ccc(/C=C(/O)CN)cc1,2.1

## C8H15N3O3 (±0.2 kcal/mol)

isomer,enthalpy above the lowest of these (kcal/mol)
CC(=O)N[C@@H]1CCNC[C@]1(C)[N+](=O)[O-],0.0
CC(=O)N[C@@H]1CCNC[C@@]1(C)[N+](=O)[O-],3.1